# Computed heats of reaction (isolated molecules, 298.15 K, ±0.03 eV)

reaction,reaction enthalpy (eV)
CC(C)C (isobutane) + Cc1ccc(C(C)(C)C)[nH]1 ⇌ CC(C)(C)c1ccc(C(C)(C)C)[nH]1 + C (methane),-0.194
Fc1ccc(C=CCS)c(Cl)c1 + Cl (hydrogen chloride) ⇌ Fc1ccc(C=CCS)cc1 + ClCl (chlorine),1.228